Deprotonation enthalpies, calculated (isolated molecules, 298.15 K, machine-learned potential, ±0.5 kcal/mol):

**O=S(=O)(CS)NCC(F)(F)F**

ion formed	atom	deprotonation enthalpy (kcal/mol)
O=S(=O)(C[S-])NCC(F)(F)F	S	329.4
O=S(=O)(CS)[N-]CC(F)(F)F	N	332.5
O=S(=O)([CH-]S)NCC(F)(F)F	C	351.0

**COC(=O)CC=CC(=O)CN**

ion formed	atom	deprotonation enthalpy (kcal/mol)
COC(=O)[CH-]C=CC(=O)CN	C	333.7
COC(=O)CC=CC(=O)[CH-]N	C	356.3
COC(=O)CC=CC(=O)C[NH-]	N	378.1